Heats of reaction (computed, isolated molecules, 298.15 K, ±0.03 eV):

reaction: heat of reaction (eV)
C[Si](C)(C)CC(Cl)C1CCC1 + methane (C) -> CC[Si](C)(C)C + chloromethylcyclobutane (ClCC1CCC1): 0.322
Cc1ccc(C(C)Cl)cc1 + nitric acid (O[N+](=O)[O-]) -> Cc1ccc(C(C)Cl)c([N+](=O)[O-])c1 + water (O): -1.205
Cc1ccc(C(Cl)CC(F)F)cc1 + nitric acid (O[N+](=O)[O-]) -> Cc1ccc(C(Cl)CC(F)F)c([N+](=O)[O-])c1 + water (O): -1.158